**Reaction enthalpies from bond strengths, calculated (gas phase, 298.15 K, bond dissociation enthalpies in kcal/mol, ±0.5 kcal/mol)**

CCCNC(=O)OCC + bromine, BrBr -> hydrogen bromide, Br + CCOC(=O)NCC(C)Br; broken H-C in CCCNC(=O)OCC 99.7, Br-Br in bromine, BrBr 46.0; formed H-Br in hydrogen bromide, Br 87.2, C-Br in CCOC(=O)NCC(C)Br 73.2; ΔH 145.7 - 160.4 = -14.7 kcal/mol

CCCNC(=O)OCC(=O)O + hydrogen, [H][H] -> water, O + CCCNC(=O)OCC=O; broken O-C in CCCNC(=O)OCC(=O)O 109.5, H-H in hydrogen, [H][H] 104.1; formed O-H in water, O 118.6, C-H in CCCNC(=O)OCC=O 89.5; ΔH 213.6 - 208.1 = 5.5 kcal/mol

CCCNC(=O)OCC(C)=O + chlorine, ClCl -> hydrogen chloride, Cl + CCC(Cl)NC(=O)OCC(C)=O; broken H-C in CCCNC(=O)OCC(C)=O 94.9, Cl-Cl in chlorine, ClCl 57.8; formed H-Cl in hydrogen chloride, Cl 103.0, C-Cl in CCC(Cl)NC(=O)OCC(C)=O 81.3; ΔH 152.7 - 184.3 = -31.6 kcal/mol

CCCNC(=O)OCCN + ammonia, N -> NCN + CCCNC(=O)OC; broken C-C in CCCNC(=O)OCCN 82.4, N-H in ammonia, N 107.2; formed C-N in NCN 81.9, C-H in CCCNC(=O)OC 99.0; ΔH 189.6 - 180.9 = 8.7 kcal/mol